Conformers (computed, gas phase, atoms numbered as in the SMILES, hydrogens last, ±0.4 kJ/mol):

C=CC[C@H](OC(C)=O)c1ccc(OC)cc1:

conformer	shape	relative energy (kJ/mol)
1	C1-C2-C3-C4 -119°; C2-C3-C4-O5 -64°; C3-C4-O5-C6 158°; C4-O5-C6-C7 177°; C3-C4-C9-C10 -123°	0.00
2	C1-C2-C3-C4 113°; C2-C3-C4-O5 -180°; C3-C4-O5-C6 83°; C4-O5-C6-C7 180°; C3-C4-C9-C10 -110°	0.26
3	C1-C2-C3-C4 117°; C2-C3-C4-O5 -61°; C3-C4-O5-C6 101°; C4-O5-C6-C7 -176°; C3-C4-C9-C10 71°	0.66
4	C1-C2-C3-C4 117°; C2-C3-C4-O5 -61°; C3-C4-O5-C6 101°; C4-O5-C6-C7 -177°; C3-C4-C9-C10 -107°	1.33
5	C1-C2-C3-C4 -119°; C2-C3-C4-O5 57°; C3-C4-O5-C6 78°; C4-O5-C6-C7 -177°; C3-C4-C9-C10 -80°	1.98

CC#C[C@H](O)/C=C/C(=O)CF:

conformer	shape	relative energy (kJ/mol)
1	C3-C4-O5-H16 -43°; C3-C4-C6-C7 126°; C6-C7-C8-O9 -2°; C7-C8-C10-F11 -4°	0.00
2	C3-C4-O5-H16 -56°; C3-C4-C6-C7 -2°; C6-C7-C8-O9 2°; C7-C8-C10-F11 1°	0.34
3	C3-C4-O5-H16 41°; C3-C4-C6-C7 121°; C6-C7-C8-O9 -3°; C7-C8-C10-F11 1°	0.58
4	C3-C4-O5-H16 -42°; C3-C4-C6-C7 -119°; C6-C7-C8-O9 -1°; C7-C8-C10-F11 2°	3.62
5	C3-C4-O5-H16 -43°; C3-C4-C6-C7 126°; C6-C7-C8-O9 167°; C7-C8-C10-F11 -35°	4.90

CN(C)/C=C/O:

conformer	shape	relative energy (kJ/mol)
1	C1-N2-C4-C5 -135°; C4-C5-O6-H15 -2°	0.00
2	C1-N2-C4-C5 5°; C4-C5-O6-H15 -166°	2.91